## Reaction enthalpies from bond strengths, calculated (isolated molecules, 298.15 K, bond dissociation enthalpies in kJ/mol, from a machine-learned potential, ±2 kJ/mol)

N#CC(N)CS + O (water) -> NC(O)CS + C#N (hydrogen cyanide); broken C-C in N#CC(N)CS 463.4, O-H in O (water) 496.4; formed C-O in NC(O)CS 392.0, C-H in C#N (hydrogen cyanide) 528.3; ΔH 959.8 - 920.3 = 39.5 kJ/mol

COC(=O)c1cc(Cl)cc(OC)c1 + OO (hydrogen peroxide) -> COC(=O)O + COc1cc(O)cc(Cl)c1; broken C-C in COC(=O)c1cc(Cl)cc(OC)c1 450.6, O-O in OO (hydrogen peroxide) 209.5; formed C-O in COC(=O)O 468.3, C-O in COc1cc(O)cc(Cl)c1 466.8; ΔH 660.1 - 935.1 = -275.0 kJ/mol